**Calculated conformers (gas phase, atoms numbered as in the SMILES, hydrogens last, ±0.1 kcal/mol)**

CC(=O)NC[C@@H]1NC[C@H](CF)[C@H]1Br:

conformer: shape, energy above the lowest (kcal/mol)
1: C1-C2-N4-C5 -174°; C2-N4-C5-C6 -87°; N4-C5-C6-N7 73°; C8-C9-C10-F11 -60°; hydrogen bond N7-H···O3 2.08 Å, 0.00
2: C1-C2-N4-C5 -178°; C2-N4-C5-C6 89°; N4-C5-C6-N7 -60°; C8-C9-C10-F11 -60°; hydrogen bond N7-H···O3 2.19 Å, 0.75
3: C1-C2-N4-C5 -177°; C2-N4-C5-C6 105°; N4-C5-C6-N7 53°; C8-C9-C10-F11 66°, 1.29
4: C1-C2-N4-C5 176°; C2-N4-C5-C6 144°; N4-C5-C6-N7 51°; C8-C9-C10-F11 66°, 1.48
5: C1-C2-N4-C5 173°; C2-N4-C5-C6 -92°; N4-C5-C6-N7 178°; C8-C9-C10-F11 65°, 1.52

CC(=O)NC[C@@H]1SCCN[C@@H]2N[C@@H](C(F)(F)F)C[C@@]21N(C)C:

1: C1-C2-N4-C5 175°; C2-N4-C5-C6 -80°; N4-C5-C6-S7 -70°; N12-C13-C14-F15 58°; C18-C19-N20-C21 -50°, 0.00
2: C1-C2-N4-C5 175°; C2-N4-C5-C6 -88°; N4-C5-C6-S7 -61°; N12-C13-C14-F15 179°; C18-C19-N20-C21 -36°, 1.74
3: C1-C2-N4-C5 177°; C2-N4-C5-C6 113°; N4-C5-C6-S7 39°; N12-C13-C14-F15 -179°; C18-C19-N20-C21 -176°, 1.80
4: C1-C2-N4-C5 -178°; C2-N4-C5-C6 -160°; N4-C5-C6-S7 -50°; N12-C13-C14-F15 -176°; C18-C19-N20-C21 152°, 2.92
5: C1-C2-N4-C5 4°; C2-N4-C5-C6 -132°; N4-C5-C6-S7 -68°; N12-C13-C14-F15 -60°; C18-C19-N20-C21 -173°, 3.93